**Calculated bond strengths (gas phase, 298.15 K, some bonds left out, ±0.5 kcal/mol)**

**C1=CN(c2ccco2)CC1**

bond	radicals formed	bond dissociation enthalpy (kcal/mol)
C-N	C1=C[N]CC1 + [c]1ccco1	89.4
C-H	[C]1=CN(c2ccco2)CC1 + [H] (hydrogen atom)	116.6
C-H	[C]1=CCCN1c1ccco1 + [H] (hydrogen atom)	116.8
C-H	[c]1ccoc1N1C=CCC1 + [H] (hydrogen atom)	120.6
C-H	[c]1coc(N2C=CCC2)c1 + [H] (hydrogen atom)	118.8
C-H	[c]1ccc(N2C=CCC2)o1 + [H] (hydrogen atom)	120.1
C-H	[CH]1CC=CN1c1ccco1 + [H] (hydrogen atom)	89.2
C-H	[CH]1C=CN(c2ccco2)C1 + [H] (hydrogen atom)	79.4

**C1=CNCC1**

bond	radicals formed	bond dissociation enthalpy (kcal/mol)
C-H	[C]1=CNCC1 + [H] (hydrogen atom)	117.0
C-H	[C]1=CCCN1 + [H] (hydrogen atom)	115.5
N-H	C1=C[N]CC1 + [H] (hydrogen atom)	80.0
C-H	[CH]1CC=CN1 + [H] (hydrogen atom)	89.7
C-H	[CH]1C=CNC1 + [H] (hydrogen atom)	81.3

**C=C(C)N1C=CCC1**

bond	radicals formed	bond dissociation enthalpy (kcal/mol)
C-C	C=[C]N1C=CCC1 + [CH3] (methyl radical)	96.2
C-N	C=[C]C + C1=C[N]CC1	78.3
C-H	[CH]=C(C)N1C=CCC1 + [H] (hydrogen atom)	111.4
C-H	[CH2]C(=C)N1C=CCC1 + [H] (hydrogen atom)	89.1
C-H	C=C(C)N1[C]=CCC1 + [H] (hydrogen atom)	115.9
C-H	C=C(C)N1C=[C]CC1 + [H] (hydrogen atom)	115.3
C-H	C=C(C)N1C=C[CH]C1 + [H] (hydrogen atom)	79.6
C-H	C=C(C)N1[CH]CC=C1 + [H] (hydrogen atom)	88.1

**CC(=O)N1C=CCC1**

bond	radicals formed	bond dissociation enthalpy (kcal/mol)
C-C	[CH3] (methyl radical) + O=[C]N1C=CCC1	87.8
C-N	C[C]=O (acetyl radical) + C1=C[N]CC1	76.7
C-H	[CH2]C(=O)N1C=CCC1 + [H] (hydrogen atom)	98.6
C-H	CC(=O)N1C=[C]CC1 + [H] (hydrogen atom)	117.7
C-H	CC(=O)N1C=C[CH]C1 + [H] (hydrogen atom)	80.5
C-H	CC(=O)N1[CH]CC=C1 + [H] (hydrogen atom)	90.6

**CCN1C=CCC1**

bond	radicals formed	bond dissociation enthalpy (kcal/mol)
C-C	[CH3] (methyl radical) + [CH2]N1C=CCC1	80.9
C-N	[CH2]C (ethyl radical) + C1=C[N]CC1	65.3
C-H	[CH2]CN1C=CCC1 + [H] (hydrogen atom)	101.6
C-H	C[CH]N1C=CCC1 + [H] (hydrogen atom)	90.7
C-H	CCN1[C]=CCC1 + [H] (hydrogen atom)	115.6
C-H	CCN1C=[C]CC1 + [H] (hydrogen atom)	116.7
C-H	CCN1C=C[CH]C1 + [H] (hydrogen atom)	81.2
C-H	CCN1[CH]CC=C1 + [H] (hydrogen atom)	90.1

**CN1C=CCC1**

bond	radicals formed	bond dissociation enthalpy (kcal/mol)
C-N	[CH3] (methyl radical) + C1=C[N]CC1	64.7
C-H	[CH2]N1C=CCC1 + [H] (hydrogen atom)	91.2
C-H	CN1[C]=CCC1 + [H] (hydrogen atom)	115.7
C-H	CN1C=[C]CC1 + [H] (hydrogen atom)	116.6
C-H	CN1C=C[CH]C1 + [H] (hydrogen atom)	81.4
C-H	CN1[CH]CC=C1 + [H] (hydrogen atom)	89.9

**COC(=O)N1C=CCC1**

bond	radicals formed	bond dissociation enthalpy (kcal/mol)
C-O	C[O] (methoxy radical) + O=[C]N1C=CCC1	98.7
C-N	CO[C]=O + C1=C[N]CC1	81.9
C-H	[CH2]OC(=O)N1C=CCC1 + [H] (hydrogen atom)	99.1
C-H	COC(=O)N1C=[C]CC1 + [H] (hydrogen atom)	117.8
C-H	COC(=O)N1C=C[CH]C1 + [H] (hydrogen atom)	80.9
C-H	COC(=O)N1[CH]CC=C1 + [H] (hydrogen atom)	91.2